Computed conformers (isolated molecules, atoms numbered as in the SMILES, hydrogens last, machine-learned potential, ±0.4 kJ/mol)

O=C1CC[C@@H](Cl)C[C@@H]1Br:

conformer,shape,ΔE (kJ/mol)
1,differs in other angles,0.00
2,differs in other angles,20.89

O=C1CC[C@@H](Cl)C[C@H]1Br:

conformer,shape,ΔE (kJ/mol)
1,differs in other angles,0.00
2,differs in other angles,3.47
3,differs in other angles,11.65

CC(=O)CC(=O)OC(=O)CCc1ccccc1:

conformer,shape,ΔE (kJ/mol)
1,C1-C2-C4-C5 158°; C2-C4-C5-O6 134°; C4-C5-O7-C8 -23°; C5-O7-C8-O9 -29°; O7-C8-C10-C11 -177°,0.00
2,C1-C2-C4-C5 -34°; C2-C4-C5-O6 80°; C4-C5-O7-C8 59°; C5-O7-C8-O9 12°; O7-C8-C10-C11 131°,1.33
3,C1-C2-C4-C5 164°; C2-C4-C5-O6 130°; C4-C5-O7-C8 -16°; C5-O7-C8-O9 -20°; O7-C8-C10-C11 161°,4.35
4,C1-C2-C4-C5 48°; C2-C4-C5-O6 31°; C4-C5-O7-C8 72°; C5-O7-C8-O9 11°; O7-C8-C10-C11 126°,6.90
5,C1-C2-C4-C5 71°; C2-C4-C5-O6 -6°; C4-C5-O7-C8 59°; C5-O7-C8-O9 14°; O7-C8-C10-C11 117°,7.73